**Geometry, calculated (gas phase, Å, at the energy minimum)**

20
C7H11NO
C -0.5781 -1.5485 1.4917
H 0.6234 -2.9674 2.6705
H -1.4658 -1.7264 2.0895
H 1.3762 -2.4496 1.0687
H -1.3554 -0.0746 0.1666
C 0.7009 1.3909 -0.1463
C 1.0024 0.0645 -0.7889
H 1.8880 0.0374 -1.4217
H -0.6910 0.9205 -2.5195
C 0.6385 -2.2754 1.8392
C -0.8589 -1.0471 0.0981
H 1.6510 1.8824 0.0728
C -0.7441 1.9330 -2.1424
N 0.3428 -1.0210 -0.7183
O 0.4725 -0.8976 2.2063
C -0.1222 2.2974 -1.0218
H -1.3227 2.6468 -2.7098
H 0.2091 1.2502 0.8164
H -1.5612 -1.7389 -0.3682
H -0.2054 3.3234 -0.6831

Structure: C=CC/C=N\C[C@H]1CO1

42
C17H19N5O
H 0.4061 -7.1311 -3.2323
N -1.7632 3.6681 -1.1349
H 1.3998 -5.0869 -4.3114
H -0.7378 -6.0809 -2.3854
C -1.2840 2.4463 -1.0907
C 0.4337 2.2543 2.2371
C 0.2666 -6.1334 -2.8187
H 1.4637 0.5590 3.0146
C -0.9275 -1.7917 -3.3937
C 0.6612 0.1175 1.0836
C -0.1168 -2.0865 -2.2791
H -1.4788 3.4896 3.7338
N 0.4225 -3.3039 -2.3661
C -0.3071 2.7487 1.1197
C -0.8321 4.0637 1.0503
H -0.4783 3.8749 5.1399
C 0.3716 -5.1254 -3.9511
H -1.4824 -0.8929 -3.5841
C 1.8501 2.7096 4.2986
H 0.8631 4.1425 3.0860
C -0.0482 0.5806 0.0009
H -1.2918 -3.1775 -5.1136
H -0.8131 2.1917 4.7213
C -0.5475 1.9129 0.0017
H 1.2089 -5.0311 -1.5627
H 2.7584 2.6231 3.7036
N 0.1967 -1.3366 -1.1414
C 0.8966 0.9571 2.1855
N -0.3380 -0.2007 -1.1483
H -1.9333 5.4635 -0.1206
C 0.6578 3.1324 3.4481
H -0.2847 -5.4059 -4.7735
H 2.0222 3.4490 5.0798
N -0.0360 -3.7981 -3.5215
C -1.5284 4.4626 -0.0582
H 1.0337 -0.8958 1.0755
H -0.6929 4.7598 1.8635
C -0.8448 -2.9237 -4.1685
C -0.6079 3.1805 4.3096
H -1.4699 1.8151 -1.9479
O 1.2620 -5.9547 -1.8412
H 1.6700 1.7540 4.7914

Structure: CC(C)c1ccc(/N=N/c2ccn(CCO)n2)c2cnccc12

42
C17H19N5O
C 0.3519 1.9190 -3.7361
O 0.5473 -2.0771 -0.4120
N 0.9477 0.9620 3.5964
C -2.7444 1.5768 -0.2263
H 1.3766 -0.5225 -4.5220
C 0.5296 0.6360 -2.9201
N -0.4106 -2.0673 2.4925
H 1.2703 2.5068 -3.7081
C 0.2518 -0.2445 3.3370
N -2.5719 1.8395 1.0950
H -0.3897 0.0501 -2.9931
H 0.8334 -1.3854 0.1989
H -1.2141 2.0298 2.6023
C -0.4912 -3.1436 1.5196
H -0.9686 -0.3663 5.1950
H -0.9283 -3.4366 -0.5455
H -1.7896 -2.7034 3.9705
C -0.6637 -0.7860 4.2545
H 1.8080 -1.1150 -2.9120
H 2.8556 0.7636 -1.4935
H -1.3520 -3.7507 1.7957
C -1.7204 1.2987 -1.0920
C 2.1857 1.2477 0.4813
C -1.0833 -1.9540 3.6607
H 0.1297 1.6841 -4.7774
H -1.9448 1.1198 -2.1328
N 1.3687 1.7128 2.6898
H -0.4523 2.5405 -3.3441
C 1.9873 0.9808 -0.8885
H 2.5817 0.3339 -3.5766
C 1.1120 1.4498 1.3046
H 3.1823 1.2492 0.9001
C -0.1996 1.5091 0.7604
H 0.4108 -3.7525 1.5801
C -0.3838 1.2569 -0.6215
H -3.7667 1.6079 -0.5783
C 0.7360 0.9570 -1.4574
N 0.4114 -1.0339 2.2696
H -1.4574 -1.8691 0.0879
C -1.3406 1.8045 1.5502
C -0.6492 -2.6092 0.1055
C 1.6445 -0.2196 -3.5102

Structure: CC(C)c1ccc(/N=N\c2ccn(CCO)n2)c2cnccc12

21
C7H12O2
H -2.2530 1.0080 -0.3082
H -0.5957 0.0468 -2.7339
H -0.0559 -1.4856 -2.0352
H -0.3645 -1.3151 2.6843
H 2.2912 -0.2879 1.6002
C 0.2003 -0.9589 1.8291
O 1.3699 0.6018 3.1616
C -0.6926 -0.6158 -1.8739
C 1.3878 -0.1427 2.2111
O 0.3922 -1.9129 0.7790
H -1.7281 -0.9543 -1.8220
H 1.2624 1.1548 -1.6476
H -1.1162 2.0197 -1.1991
C -0.2894 0.1185 -0.5929
C 1.1542 0.5884 -0.7226
C -1.2091 1.3183 -0.3698
H -0.9524 1.8424 0.5513
C -0.5234 -0.8469 0.5486
H -1.5611 -1.1713 0.6039
H 1.8419 -0.2555 -0.7599
H 1.4415 1.2480 0.0958

Structure: CC(C)(C)[C@H]1O[C@H]1C=O

21
C7H12O2
H 0.9545 -2.1767 -0.3122
H 2.5678 -0.2413 -0.0151
H -1.3918 0.4207 -1.5846
C 0.4782 -0.0743 -0.5900
C 0.3430 -1.5489 -0.9620
O -2.9207 -0.3471 2.7733
H 0.0554 0.7519 -2.5283
H 2.3118 0.2288 -1.6973
C -1.2835 0.5065 1.2813
C -1.7872 0.0229 2.5921
H -0.6930 -1.8796 -0.8810
H -0.3808 1.8224 -1.1938
C 0.0570 0.0752 0.8557
H 0.6034 -0.5678 1.5441
C 1.9425 0.3569 -0.6796
H 2.0520 1.4049 -0.4019
H 0.6720 -1.7087 -1.9888
O -0.1520 1.3837 1.3688
C -0.3662 0.7845 -1.5240
H -2.0319 0.7693 0.5462
H -1.0305 0.0167 3.3971

Structure: CC(C)(C)[C@H]1O[C@@H]1C=O

32
C11H18O2S
C -1.2795 1.9498 1.3177
H -2.8932 2.2945 -0.0650
C 1.6599 -1.2019 0.4533
C -2.7344 1.9235 0.9482
C 2.8487 -0.7951 0.0100
H -1.1545 1.7392 -1.5491
H 0.6839 1.2897 0.8738
O -1.4059 -2.5828 -1.5319
H 1.1954 -3.0470 -2.4644
H -1.5225 3.1295 3.0480
H 0.2083 2.6050 2.6621
H -0.8371 -0.6795 1.3548
C -0.6846 -0.2853 0.3485
H 1.8731 -3.6655 -0.9206
H 0.5779 -4.5666 -1.7618
S -0.2818 -2.7380 -0.6524
H 1.5536 -1.6152 1.4500
C 0.8351 2.3744 -1.4711
H -1.6208 -0.4044 -0.1989
C 0.9877 -3.5835 -1.5428
C -0.2500 1.8017 -0.9518
O -0.4515 -3.3931 0.6140
H 0.8286 2.7931 -2.4671
H 0.6079 -0.6914 -1.3401
C -0.3089 1.2033 0.4262
H 3.7312 -0.8645 0.6292
H 1.7544 2.4475 -0.9036
H -3.3149 2.5399 1.6305
H -3.1324 0.9085 0.9849
H 2.9639 -0.3748 -0.9807
C -0.8411 2.5948 2.4003
C 0.4034 -1.1058 -0.3502

Structure: C=C[C@H](C[C@@H](C=C)S(C)(=O)=O)C(=C)C